**Conformers, computed (gas phase, atoms numbered as in the SMILES, hydrogens last, machine-learned potential, ±0.004 eV)**

CC[C@H]1CO[C@@H](OC)C1:

conformer	shape	energy above the lowest (eV)
1	C1-C2-C3-C4 178°; O5-C6-O7-C8 -65°	0.000
2	C1-C2-C3-C4 62°; O5-C6-O7-C8 -65°	0.002
3	C1-C2-C3-C4 65°; O5-C6-O7-C8 -64°	0.003
4	C1-C2-C3-C4 173°; O5-C6-O7-C8 -64°	0.004
5	C1-C2-C3-C4 -60°; O5-C6-O7-C8 -64°	0.059

CC[C@H]1CO[C@@H](OP(=O)(OC)OC)C1:

conformer	shape	energy above the lowest (eV)
1	C1-C2-C3-C4 178°; O5-C6-O7-P8 -77°; C6-O7-P8-O9 -29°; O7-P8-O10-C11 -178°; O7-P8-O12-C13 -97°	0.000
2	C1-C2-C3-C4 63°; O5-C6-O7-P8 -79°; C6-O7-P8-O9 -29°; O7-P8-O10-C11 -179°; O7-P8-O12-C13 -95°	0.001
3	C1-C2-C3-C4 65°; O5-C6-O7-P8 -151°; C6-O7-P8-O9 30°; O7-P8-O10-C11 176°; O7-P8-O12-C13 -79°	0.020
4	C1-C2-C3-C4 66°; O5-C6-O7-P8 -120°; C6-O7-P8-O9 8°; O7-P8-O10-C11 -79°; O7-P8-O12-C13 179°	0.028
5	C1-C2-C3-C4 175°; O5-C6-O7-P8 -136°; C6-O7-P8-O9 -45°; O7-P8-O10-C11 77°; O7-P8-O12-C13 49°	0.056

CC[C@H]1CO[C@H](OS(=O)(=O)O)C1:

conformer	shape	energy above the lowest (eV)
1	C1-C2-C3-C4 179°; O5-C6-O7-S8 64°; C6-O7-S8-O9 41°; O7-S8-O11-H22 53°; hydrogen bond O11-H···O5 1.92 Å	0.000
2	C1-C2-C3-C4 64°; O5-C6-O7-S8 64°; C6-O7-S8-O9 42°; O7-S8-O11-H22 53°; hydrogen bond O11-H···O5 1.92 Å	0.001
3	C1-C2-C3-C4 71°; O5-C6-O7-S8 66°; C6-O7-S8-O9 175°; O7-S8-O11-H22 53°; hydrogen bond O11-H···O5 1.94 Å	0.043

CC[C@H]1CO[C@H](S(C)(=O)=O)C1:

conformer	shape	energy above the lowest (eV)
1	C1-C2-C3-C4 179°; O5-C6-S7-C8 51°	0.000
2	C1-C2-C3-C4 62°; O5-C6-S7-C8 52°	0.002
3	C1-C2-C3-C4 71°; O5-C6-S7-C8 56°	0.006
4	C1-C2-C3-C4 175°; O5-C6-S7-C8 56°	0.012
5	C1-C2-C3-C4 -57°; O5-C6-S7-C8 55°	0.028

CC[C@H]1CO[C@@H](S(C)(=O)=O)C1:

conformer	shape	energy above the lowest (eV)
1	C1-C2-C3-C4 -180°; O5-C6-S7-C8 -56°	0.000
2	C1-C2-C3-C4 -55°; O5-C6-S7-C8 -55°	0.060
3	C1-C2-C3-C4 72°; O5-C6-S7-C8 -51°	0.094
4	C1-C2-C3-C4 -179°; O5-C6-S7-C8 50°	0.156
5	C1-C2-C3-C4 -53°; O5-C6-S7-C8 -50°	0.160

CC[C@H]1CO[C@H](c2ccccc2)C1:

conformer	shape	energy above the lowest (eV)
1	C1-C2-C3-C4 178°; O5-C6-C7-C8 176°	0.000
2	C1-C2-C3-C4 179°; O5-C6-C7-C8 -12°	0.000
3	C1-C2-C3-C4 62°; O5-C6-C7-C8 170°	0.001
4	C1-C2-C3-C4 73°; O5-C6-C7-C8 167°	0.030
5	C1-C2-C3-C4 180°; O5-C6-C7-C8 -13°	0.036